**Enthalpies of homolysis (calculated, isolated molecules, 298.15 K, from a machine-learned potential, ±2 kJ/mol)**

**CS(=O)CSCCCl**

bond  radicals formed          enthalpy of homolysis (kJ/mol)
C-H   [CH2]S(=O)CSCCCl + [H]   427.6
C-H   CS(=O)CSC[CH]Cl + [H]    404.4
C-H   CS(=O)[CH]SCCCl + [H]    388.2
C-H   CS(=O)CS[CH]CCl + [H]    386.4
C-Cl  [CH2]CSCS(C)=O + [Cl]    351.7
C-C   [CH2]SCS(C)=O + [CH2]Cl  345.1
C-S   CS(=O)C[S] + [CH2]CCl    312.8
C-S   [CH2]S(C)=O + [S]CCCl    310.9
C-S   [CH3] + O=[S]CSCCCl      233.6
C-S   C[S]=O + [CH2]SCCCl      197.3

**CS(=O)CSCOc1ccccc1**

bond  radicals formed               enthalpy of homolysis (kJ/mol)
C-H   CS(=O)CSCOc1cc[c]cc1 + [H]    472.7
C-H   CS(=O)CSCOc1c[c]ccc1 + [H]    470.9
C-H   CS(=O)CSCOc1[c]cccc1 + [H]    468.5
C-H   [CH2]S(=O)CSCOc1ccccc1 + [H]  423.8
C-O   CS(=O)CSC[O] + [c]1ccccc1     414.9
C-H   CS(=O)[CH]SCOc1ccccc1 + [H]   393.8
C-H   CS(=O)CS[CH]Oc1ccccc1 + [H]   386.4
C-S   [CH2]S(C)=O + [S]COc1ccccc1   312.0
C-S   CS(=O)C[S] + [CH2]Oc1ccccc1   305.0
C-O   [CH2]SCS(C)=O + [O]c1ccccc1   252.9
C-S   [CH3] + O=[S]CSCOc1ccccc1     230.9
C-S   C[S]=O + [CH2]SCOc1ccccc1     201.1